Bonds broken and formed (computed, isolated molecules, 298.15 K, bond dissociation enthalpies in kJ/mol, from a machine-learned potential, ±2 kJ/mol):

CC(Cl)c1ccco1 + chloromethane (CCl) -> methane (C) + ClCC(Cl)c1ccco1: ΔH -13.2 kJ/mol
  broken: H-C in CC(Cl)c1ccco1 425.9, C-Cl in chloromethane (CCl) 349.7
  formed: H-C in methane (C) 438.0, C-Cl in ClCC(Cl)c1ccco1 350.8

CC(Cl)c1ccncc1 + ammonia (N) -> Nc1ccncc1 + chloroethane (CCCl): ΔH 12.3 kJ/mol
  broken: C-C in CC(Cl)c1ccncc1 414.1, N-H in ammonia (N) 448.6
  formed: C-N in Nc1ccncc1 443.0, C-H in chloroethane (CCCl) 407.4

CC([SiH3])Cl + ammonia (N) -> methylamine (CN) + [SiH3]CCl: ΔH 52.7 kJ/mol
  broken: C-C in CC([SiH3])Cl 351.6, N-H in ammonia (N) 448.6
  formed: C-N in methylamine (CN) 352.4, C-H in [SiH3]CCl 395.1

CCC(Cl)B(O)O + hydrogen ([H][H]) -> ethane (CC) + OB(O)CCl: ΔH -34.1 kJ/mol
  broken: C-C in CCC(Cl)B(O)O 340.8, H-H in hydrogen ([H][H]) 435.4
  formed: C-H in ethane (CC) 422.8, C-H in OB(O)CCl 387.5

CCC(Cl)C(C)(C)C + bromine (BrBr) -> bromoethane (CCBr) + CC(C)(C)C(Cl)Br: ΔH -16.3 kJ/mol
  broken: C-C in CCC(Cl)C(C)(C)C 361.4, Br-Br in bromine (BrBr) 192.5
  formed: C-Br in bromoethane (CCBr) 296.5, C-Br in CC(C)(C)C(Cl)Br 273.7